Bonds broken and formed (calculated, gas phase, 298.15 K, bond dissociation enthalpies in kcal/mol, from a machine-learned potential, ±0.5 kcal/mol)

NC=CCOO + hydrogen peroxide (OO) -> hydroxylamine (NO) + OC=CCOO; broken N-C in NC=CCOO 105.0, O-O in hydrogen peroxide (OO) 50.1; formed N-O in hydroxylamine (NO) 63.6, C-O in OC=CCOO 112.1; ΔH 155.1 - 175.7 = -20.6 kcal/mol